Deprotonation enthalpies of CC(C)c1ccc(O)o1, calculated (isolated molecules, 298.15 K, from a machine-learned potential, ±0.02 eV)

ion formed: atom | deprotonation enthalpy (eV)
CC(C)c1ccc([O-])o1: O | 14.768